Geometry (computed, gas phase, Å, at the energy minimum)

25
C7H12ClN2O2P
H 3.220 -1.791 -0.625
H 1.586 -3.991 1.285
H -2.213 1.139 -2.293
C 3.429 -1.628 0.430
C 1.075 -3.135 0.845
O -0.358 -0.304 0.620
C -0.762 0.746 -0.176
H -2.355 0.896 1.828
C -2.573 1.692 -1.430
H -3.661 1.693 -1.436
C -2.692 1.489 0.987
C 0.346 1.211 -0.798
O 0.444 2.228 -1.681
Cl -2.234 3.215 1.403
P 1.899 -1.601 1.434
H 3.952 -0.681 0.545
H 0.043 -3.142 1.191
N 1.443 0.468 -0.425
H 1.094 -3.220 -0.241
H 4.067 -2.425 0.808
H 1.377 2.311 -1.899
N -2.122 1.018 -0.219
C 0.980 -0.403 0.422
H -3.774 1.494 0.913
H -2.213 2.720 -1.489

Structure: CN(CCl)c1oc(P(C)C)nc1O

39
C12H21F2NO3
H 1.258 -2.102 3.431
H -0.919 -3.586 0.249
H 1.804 2.350 -0.906
C 1.674 1.719 -0.037
H 1.356 -0.308 -2.057
H 1.792 -0.393 1.447
C -0.021 -3.726 0.837
H 1.216 -3.844 3.135
O -0.382 -0.556 2.500
C -0.163 1.048 -2.642
H -0.010 -4.689 1.341
H -1.546 3.562 -2.820
F 1.056 -3.775 -0.085
C -0.714 2.798 0.250
H -0.238 -0.797 -1.574
H -2.247 1.354 -3.195
O -1.253 -1.397 0.548
H -0.534 3.625 0.940
C 0.421 0.068 -1.633
C -1.658 2.953 -1.922
H -1.399 -0.529 0.155
H -2.639 3.161 -1.482
C -0.117 -1.330 1.355
H -1.152 -0.965 2.910
H -1.725 2.426 0.433
N 0.116 -2.703 1.792
H 1.579 -1.448 0.054
C 1.277 -2.866 2.660
H 2.539 1.630 0.604
O -0.622 3.342 -1.057
H 2.224 -2.805 2.119
H 0.275 1.519 1.630
F -2.149 0.708 -1.315
H -0.151 0.551 -3.612
C 0.303 1.733 0.569
C 0.773 0.520 -0.218
C -1.590 1.502 -2.338
H 0.471 1.931 -2.726
C 1.094 -0.682 0.660

Structure: CN(CF)C(O)(O)C[C@@]12CC[C@@H](F)COC[C@@H]1C2

39
C12H21F2NO3
H -0.870 0.410 -3.212
H 0.297 2.658 -2.196
C -0.471 2.921 -1.466
H -0.847 3.913 -1.700
C -0.258 -1.052 0.396
C 0.080 -0.190 2.812
H -0.712 0.556 2.813
F -2.046 1.984 -3.791
C -2.549 2.252 -2.476
H -1.715 -2.666 0.992
H 2.534 0.113 0.123
C 2.099 -2.016 0.231
H 2.358 -1.198 2.878
F 4.098 -0.949 0.798
H -3.417 1.616 -2.366
O -2.441 -0.101 -1.304
H -2.304 -0.959 1.248
H 3.251 0.289 2.548
H 2.103 -2.763 1.028
H -0.926 0.964 0.729
H 0.311 -2.924 -0.517
H 0.563 0.848 -0.188
C 0.706 -1.911 -0.410
N -1.598 1.993 -1.477
H -2.807 3.306 -2.478
H -2.217 -1.030 -1.206
H -0.023 2.957 -0.477
H 0.202 -0.553 3.837
C -0.199 -1.326 1.877
C 2.400 -0.313 2.235
O -0.427 0.139 -2.399
O 1.256 0.503 2.405
C -0.414 0.394 -0.044
H 2.797 -2.377 -0.526
C -1.461 -1.623 1.123
C 2.711 -0.734 0.787
C -1.225 0.595 -1.328
H 0.794 -1.505 -1.415
H 0.366 -2.218 2.113

Structure: CN(CF)C(O)(O)C[C@@]12CC[C@H](F)COC[C@H]1C2